## Geometry and vibrations of CC(=O)/C=C/C(=O)CC(C)=O, C8H10O3, calculated (isolated molecules, Å, at the energy minimum)

21
CC(=O)/C=C/C(=O)CC(C)=O C8H10O3
C 0.88 -0.19 -1.66
C 0.37 -1.58 -1.30
H 1.32 0.98 3.45
C -0.39 1.51 2.29
H 0.72 0.12 0.97
C -0.24 0.83 -1.51
H 1.72 0.05 -1.02
H 1.18 -0.17 -2.71
H 0.01 -0.19 3.51
O -1.16 2.44 2.36
H -0.93 -3.15 -1.93
H -1.28 2.17 -0.14
O -0.92 1.15 -2.47
C 0.01 0.93 0.96
H -0.14 1.35 4.40
O 0.61 -2.07 -0.23
C -0.53 1.38 -0.17
H 0.19 -2.56 -3.18
C -0.46 -2.27 -2.35
C 0.23 0.88 3.50
H -1.20 -1.59 -2.76

Frequencies (harmonic, cm-1): 35, 37, 66, 111, 126, 135, 145, 154, 169, 247, 344, 377, 483, 492, 511, 543, 576, 617, 685, 808, 834, 882, 898, 922, 978, 1022, 1038, 1048, 1054, 1140, 1202, 1223, 1269, 1280, 1310, 1346, 1399, 1402, 1471, 1472, 1481, 1482, 1486, 1668, 1724, 1764, 1775, 3041, 3044, 3084, 3110, 3115, 3154, 3169, 3170, 3182, 3189
Zero-point energy: 434 kJ/mol
Entropy at 298.15 K (vibrations below 60 cm^-1 counted as 60): 465.8 J/(mol K)
Rotational constants (GHz): 1.767, 0.613, 0.490